# Proton affinities of CCc1ccc(CN)[nH]1, calculated (gas phase, 298.15 K, from a machine-learned potential, ±0.5 kcal/mol)

ion formed,atom,proton affinity (kcal/mol)
CCc1ccc(C[NH3+])[nH]1,N,220.5